Effects of one substituent (calculated, gas phase, 298.15 K, from a machine-learned potential, ±0.5 kcal/mol):

Bond dissociation enthalpy

| substituent | molecule | product | bond dissociation enthalpy (kcal/mol) |
| --- | --- | --- | --- |
| methyl | CC(C#N)C[N+](=O)[O-] | C[CH]C#N + [CH2][N+](=O)[O-] | 79.5 |
| acetoxy | CC(=O)OC(C#N)C[N+](=O)[O-] | CC(=O)O[CH]C#N + [CH2][N+](=O)[O-] | 78.3 |
| hydroxy | N#CC(O)C[N+](=O)[O-] | N#C[CH]O + [CH2][N+](=O)[O-] | 76.0 |
| H | N#CCC[N+](=O)[O-] | [CH2]C#N + [CH2][N+](=O)[O-] | 80.3 |
| carboxy | N#CC(C[N+](=O)[O-])C(=O)O | N#C[CH]C(=O)O + [CH2][N+](=O)[O-] | 76.4 |
| dimethylamino | CN(C)C(C#N)C[N+](=O)[O-] | CN(C)[CH]C#N + [CH2][N+](=O)[O-] | 70.6 |
| bromo | N#CC(Br)C[N+](=O)[O-] | N#C[CH]Br + [CH2][N+](=O)[O-] | 77.7 |

| substituent | molecule | product | bond dissociation enthalpy (kcal/mol) |
| --- | --- | --- | --- |
| trimethylsilyl | C[Si](C)(C)C(Cl)CCS | C[Si](C)(C)[C](Cl)CCS + [H] | 93.1 |
| benzyl | SCCC(Cl)Cc1ccccc1 | SCC[C](Cl)Cc1ccccc1 + [H] | 96.7 |
| propargyl | C#CCC(Cl)CCS | C#CC[C](Cl)CCS + [H] | 97.7 |
| cyanomethyl | N#CCC(Cl)CCS | N#CC[C](Cl)CCS + [H] | 97.9 |
| H | SCCCCl | SCC[CH]Cl + [H] | 97.8 |
| hydroxymethyl | OCC(Cl)CCS | OC[C](Cl)CCS + [H] | 97.9 |

Deprotonation enthalpy

| substituent | molecule | product | deprotonation enthalpy (kcal/mol) |
| --- | --- | --- | --- |
| cyclopropyl | O=Cc1c[nH]c(C2CC2)n1 | O=Cc1c[n-]c(C2CC2)n1 | 334.6 |
| methylsulfonyl | CS(=O)(=O)c1nc(C=O)c[nH]1 | CS(=O)(=O)c1nc(C=O)c[n-]1 | 320.8 |
| hydroxymethyl | O=Cc1c[nH]c(CO)n1 | O=Cc1c[n-]c(CO)n1 | 328.7 |
| fluoro | O=Cc1c[nH]c(F)n1 | O=Cc1c[n-]c(F)n1 | 325.1 |
| acetyl | CC(=O)c1nc(C=O)c[nH]1 | CC(=O)c1nc(C=O)c[n-]1 | 329.9 |
| carbamoyl | NC(=O)c1nc(C=O)c[nH]1 | NC(=O)c1nc(C=O)c[n-]1 | 330.8 |
| methoxy | COc1nc(C=O)c[nH]1 | COc1nc(C=O)c[n-]1 | 334.1 |
| dimethylamino | CN(C)c1nc(C=O)c[nH]1 | CN(C)c1nc(C=O)c[n-]1 | 333.7 |